**Computed conformers (isolated molecules, atoms numbered as in the SMILES, hydrogens last, ±0.4 kJ/mol)**

**N#C[C@@H](N[N+](=O)[O-])C(=O)O**

conformer  shape                                                                         energy above the lowest (kJ/mol)
1          C2-C3-N4-N5 -176°; C3-N4-N5-O6 -158°; C2-C3-C8-O9 -107°; C3-C8-O10-H13 -179°  0.00
2          C2-C3-N4-N5 -96°; C3-N4-N5-O6 23°; C2-C3-C8-O9 -133°; C3-C8-O10-H13 179°      3.92
3          C2-C3-N4-N5 -57°; C3-N4-N5-O6 -25°; C2-C3-C8-O9 -102°; C3-C8-O10-H13 -177°    4.23
4          C2-C3-N4-N5 77°; C3-N4-N5-O6 160°; C2-C3-C8-O9 -155°; C3-C8-O10-H13 178°      6.95
5          C2-C3-N4-N5 -159°; C3-N4-N5-O6 162°; C2-C3-C8-O9 -102°; C3-C8-O10-H13 -178°   11.13

13
N#C[C@@H](N[N+](=O)[O-])C(=O)O conformer 1, 0.00 kJ/mol
N 0.95 -2.81 0.96
C 0.55 -1.86 0.43
C 0.06 -0.62 -0.19
N -1.22 -0.30 0.38
N -1.83 0.82 -0.21
O -2.67 1.37 0.47
O -1.49 1.08 -1.35
C 1.09 0.50 0.00
O 0.92 1.41 0.76
O 2.15 0.31 -0.77
H -0.06 -0.80 -1.26
H -1.22 -0.14 1.38
H 2.77 1.03 -0.60

13
N#C[C@@H](N[N+](=O)[O-])C(=O)O conformer 2, 3.92 kJ/mol
N -1.65 -0.08 2.37
C -0.91 -0.05 1.49
C 0.04 -0.00 0.37
N -0.46 -0.69 -0.80
N -0.04 -2.01 -0.95
O 0.33 -2.58 0.06
O -0.13 -2.46 -2.07
C 0.35 1.44 -0.04
O 0.34 1.81 -1.18
O 0.65 2.18 1.01
H 0.98 -0.45 0.71
H -0.35 -0.19 -1.67
H 0.85 3.08 0.70

13
N#C[C@@H](N[N+](=O)[O-])C(=O)O conformer 3, 4.23 kJ/mol
N 1.05 0.36 -2.42
C 0.65 0.02 -1.39
C 0.11 -0.38 -0.08
N 0.21 0.64 0.93
N 1.50 1.11 1.18
O 2.42 0.36 0.91
O 1.57 2.21 1.69
C -1.38 -0.68 -0.24
O -2.25 0.08 0.09
O -1.56 -1.86 -0.82
H 0.63 -1.28 0.25
H -0.43 1.42 0.85
H -2.51 -1.98 -0.95

13
N#C[C@@H](N[N+](=O)[O-])C(=O)O conformer 4, 6.95 kJ/mol
N 2.62 -0.47 1.17
C 1.54 -0.54 0.78
C 0.16 -0.71 0.29
N -0.80 -0.04 1.13
N -0.86 1.35 0.95
O -1.87 1.89 1.33
O 0.13 1.88 0.47
C -0.02 -0.35 -1.19
O -1.08 -0.01 -1.63
O 1.10 -0.54 -1.89
H -0.07 -1.77 0.37
H -1.75 -0.38 1.05
H 0.90 -0.33 -2.82

**CC(C)C(C)(C)[C@@H]1NC[C@@](Sc2nnco2)(S(N)(=O)=O)S1**

conformer  shape                                                                                                                                 energy above the lowest (kJ/mol)
1          C1-C2-C4-C5 -69°; C2-C4-C7-N8 173°; C9-C10-S11-C12 86°; C10-S11-C12-N13 103°; C9-C10-S17-N18 -176°; hydrogen bond N18-H···N13 2.29 Å  0.00
2          C1-C2-C4-C5 -176°; C2-C4-C7-N8 -62°; C9-C10-S11-C12 62°; C10-S11-C12-N13 -69°; C9-C10-S17-N18 172°                                    0.87
3          C1-C2-C4-C5 57°; C2-C4-C7-N8 172°; C9-C10-S11-C12 -73°; C10-S11-C12-N13 47°; C9-C10-S17-N18 170°; hydrogen bond N8-H···N13 2.17 Å     6.85
4          C1-C2-C4-C5 -175°; C2-C4-C7-N8 -60°; C9-C10-S11-C12 -74°; C10-S11-C12-N13 52°; C9-C10-S17-N18 169°; hydrogen bond N8-H···N13 2.19 Å   8.36
5          C1-C2-C4-C5 59°; C2-C4-C7-N8 41°; C9-C10-S11-C12 80°; C10-S11-C12-N13 104°; C9-C10-S17-N18 -170°                                      10.85

**CC(C)C(C)(C)[C@@H]1NC[C@](Sc2nnco2)(S(N)(=O)=O)S1**

conformer  shape                                                                                                                                 energy above the lowest (kJ/mol)
1          C1-C2-C4-C5 168°; C2-C4-C7-N8 172°; C9-C10-S11-C12 -58°; C10-S11-C12-N13 63°; C9-C10-S17-N18 -168°; hydrogen bond N8-H···O20 2.26 Å   0.00
2          C1-C2-C4-C5 -171°; C2-C4-C7-N8 -64°; C9-C10-S11-C12 -58°; C10-S11-C12-N13 61°; C9-C10-S17-N18 -167°; hydrogen bond N8-H···O19 2.27 Å  9.02
3          C1-C2-C4-C5 -171°; C2-C4-C7-N8 -65°; C9-C10-S11-C12 -66°; C10-S11-C12-N13 -132°; C9-C10-S17-N18 -171°                                 11.10
4          C1-C2-C4-C5 -167°; C2-C4-C7-N8 -69°; C9-C10-S11-C12 -57°; C10-S11-C12-N13 61°; C9-C10-S17-N18 -168°; hydrogen bond N8-H···O20 2.27 Å  13.65
5          C1-C2-C4-C5 -49°; C2-C4-C7-N8 -160°; C9-C10-S11-C12 -58°; C10-S11-C12-N13 60°; C9-C10-S17-N18 -167°; hydrogen bond N8-H···O20 2.28 Å  16.16

**CC#Cc1cccc(/C=C/COC)c1**

conformer  shape                                                         energy above the lowest (kJ/mol)
1          C7-C8-C9-C10 10°; C9-C10-C11-O12 -123°; C10-C11-O12-C13 69°   0.00
2          C7-C8-C9-C10 166°; C9-C10-C11-O12 124°; C10-C11-O12-C13 -69°  0.11
3          C7-C8-C9-C10 -166°; C9-C10-C11-O12 1°; C10-C11-O12-C13 -178°  0.79
4          C7-C8-C9-C10 12°; C9-C10-C11-O12 0°; C10-C11-O12-C13 -180°    0.96
5          C7-C8-C9-C10 9°; C9-C10-C11-O12 -126°; C10-C11-O12-C13 -177°  1.69